# Calculated geometry (isolated molecules, Å, at the energy minimum)

28
C9H12FN4OP
N 0.578 1.283 -0.840
H -3.637 0.243 -5.608
H -1.156 2.048 -4.470
C -1.494 1.240 -3.827
N -2.104 -2.049 1.281
N -2.458 0.482 -4.188
H 3.440 -0.718 3.296
H 3.221 0.625 2.173
C -1.192 -1.380 1.038
H -0.372 -1.772 3.933
C -0.259 0.235 -0.514
P 1.147 0.009 3.266
O -2.935 0.875 -5.446
N 0.253 0.421 1.855
F 0.834 2.793 -2.572
H 0.838 -1.158 0.663
C 2.788 -0.311 2.522
H 2.759 -1.025 1.698
H 1.286 -2.071 4.460
H 0.823 -2.403 2.786
H 1.219 1.725 -0.205
C -1.136 0.046 -1.544
H -1.905 -0.706 -1.598
C -0.032 -0.504 0.768
H -0.534 1.022 2.052
C 0.672 -1.726 3.627
C -0.846 1.025 -2.552
C 0.201 1.752 -2.054
SMILES: CP(C)N[C@@H](C#N)c1cc(/C=N/O)c(F)[nH]1

28
C9H12FN4OP
F 3.609 -0.698 -1.570
C -2.330 -2.680 -1.033
H -2.344 -1.739 -1.586
H -1.515 -3.302 -1.401
O 2.816 3.886 0.322
C 1.363 1.475 0.081
N 3.965 3.375 -0.297
P -2.164 -2.453 0.776
H 1.005 2.376 0.541
H 3.084 4.782 0.534
H -3.564 -0.919 2.046
H -1.360 -0.059 -0.594
C -1.293 0.923 1.233
N -0.777 -1.438 0.825
C -0.734 -0.081 0.302
H -3.268 -3.199 -1.228
C 2.661 1.286 -0.513
N -1.737 1.683 1.983
C 2.652 -0.009 -0.969
C -3.582 -1.319 1.033
H -0.259 -1.524 1.688
H -4.497 -1.899 0.913
H -3.607 -0.488 0.326
H 4.684 1.742 -1.141
C 0.668 0.307 -0.056
H 1.251 -1.579 -0.838
C 3.809 2.156 -0.658
N 1.466 -0.605 -0.719
SMILES: CP(C)N[C@@H](C#N)c1cc(/C=N\O)c(F)[nH]1

46
C13H22N7O2PS
C 0.373 0.107 1.465
C -1.108 0.228 1.731
H 2.114 1.427 1.545
C 1.037 1.470 1.707
H 4.582 1.776 -2.940
H -1.658 1.470 -0.829
H 0.600 -1.925 2.260
H 2.690 0.184 -0.078
S -3.631 -2.608 -2.078
P 2.609 0.387 -2.964
H 0.590 1.713 -2.641
H 0.253 0.519 -0.646
O -1.622 -0.335 -1.838
H 0.800 -0.639 3.445
N -1.742 2.002 0.035
N -0.250 -1.436 -0.371
O -2.891 2.829 -0.205
H 4.226 1.236 -1.296
H 4.963 0.117 -2.463
H -3.854 -0.390 3.237
C 1.651 1.873 -2.451
N -1.984 -3.606 -0.490
N -3.899 -4.149 -1.489
H -2.554 3.709 -0.026
C 4.246 0.928 -2.343
H 0.866 1.774 2.739
H 2.362 -1.526 0.120
C -2.205 -2.517 -1.181
C -2.051 1.092 1.084
N 2.215 -0.814 -1.831
H 0.606 2.227 1.054
N -2.967 -4.517 -0.689
C -3.281 0.892 1.661
H -1.509 -1.225 3.377
H -4.223 1.367 1.464
C 0.998 -0.919 2.411
C -1.827 -0.476 2.674
N -3.127 -0.065 2.630
C 0.591 -0.302 -0.017
C -1.325 -1.311 -1.162
H 1.981 2.715 -3.061
H 1.795 2.137 -1.401
H 1.652 -1.557 -2.211
C 2.037 -0.624 -0.405
H -0.206 -2.280 0.183
H 2.079 -0.957 2.282
SMILES: CP(C)NC[C@@H](NC(=O)c1nnns1)C(C)(C)c1c[nH]cc1NO

31
C8H17N2O3P
C 2.479 3.233 0.075
O -0.004 -1.275 -0.113
H -1.520 -4.135 0.740
H -1.520 1.606 0.268
H -0.136 3.272 -2.612
H 1.133 4.462 -2.326
P 0.698 3.142 -0.330
C -2.374 -2.173 1.041
C 0.834 3.429 -2.142
H 0.419 0.243 1.954
C -0.878 -0.402 0.575
H 1.567 2.763 -2.602
H -3.424 -2.404 0.883
H 0.299 -2.624 1.419
N -0.438 -0.298 1.946
H -2.163 -2.192 2.112
H 3.063 2.532 -0.526
H -1.214 0.692 -1.217
H 1.726 -2.796 -0.922
O 0.874 -4.594 -0.578
C -0.841 0.901 -0.212
O -2.200 -0.847 0.535
H -1.132 0.220 2.469
H -1.769 -3.205 -0.744
C 0.931 -3.397 -0.448
H 2.628 3.010 1.129
H 1.139 0.888 -0.741
H 2.840 4.242 -0.120
N 0.501 1.454 -0.195
C -1.469 -3.139 0.303
C -0.051 -2.608 0.379
SMILES: CP(C)NC[C@@]1(N)OCC[C@@H](C=O)O1